A relaxed molecule: calculated positions (Å); atoms in the order of the SMILES, hydrogens last

17
C5H8N2O2
C -1.694 1.338 -1.143
N -0.263 1.180 -0.950
C 0.162 0.484 0.021
C 1.647 0.333 0.200
C 2.188 -0.998 -0.249
O 1.512 -1.927 -0.627
C -0.732 -0.161 1.067
N -0.943 -1.484 0.899
O -1.214 0.504 1.966
H -1.930 1.051 -2.166
H -2.315 0.765 -0.450
H -1.934 2.394 -1.034
H 1.941 0.473 1.245
H 2.151 1.108 -0.382
H 3.285 -1.090 -0.218
H -1.466 -1.974 1.601
H -0.398 -1.991 0.221

SMILES: C/N=C(/CC=O)C(N)=O